Reaction enthalpies from bond strengths (calculated, isolated molecules, 298.15 K, bond dissociation enthalpies in kJ/mol, machine-learned potential, ±2 kJ/mol)

N#CCC1OCOO1 + hydrogen peroxide (OO) -> OCC1OCOO1 + N#CO
Broken: C-C in N#CCC1OCOO1 503, O-O in hydrogen peroxide (OO) 210
Formed: C-O in OCC1OCOO1 402, C-O in N#CO 492
ΔH = 713 - 894 = -181 kJ/mol